Computed conformers (isolated molecules, atoms numbered as in the SMILES, hydrogens last, from a machine-learned potential, ±0.1 kcal/mol):

NC(=O)/C=C/C=C/C=C/c1ccncc1

conformer,shape,relative energy (kcal/mol)
1,H16-N1-C2-O3 -7°; N1-C2-C4-C5 -180°; C4-C5-C6-C7 180°; C6-C7-C8-C9 -180°; C8-C9-C10-C11 -179°,0.00
2,H16-N1-C2-O3 -157°; N1-C2-C4-C5 18°; C4-C5-C6-C7 -179°; C6-C7-C8-C9 180°; C8-C9-C10-C11 0°,1.59
3,H16-N1-C2-O3 7°; N1-C2-C4-C5 180°; C4-C5-C6-C7 -180°; C6-C7-C8-C9 -25°; C8-C9-C10-C11 -11°,3.33
4,H16-N1-C2-O3 173°; N1-C2-C4-C5 -179°; C4-C5-C6-C7 -179°; C6-C7-C8-C9 -17°; C8-C9-C10-C11 -175°,3.42
5,H16-N1-C2-O3 157°; N1-C2-C4-C5 -20°; C4-C5-C6-C7 179°; C6-C7-C8-C9 14°; C8-C9-C10-C11 176°,4.98

NC(=O)/C=C/C=C/C=C\c1ccncc1

conformer,shape,relative energy (kcal/mol)
1,H16-N1-C2-O3 7°; N1-C2-C4-C5 179°; C4-C5-C6-C7 180°; C6-C7-C8-C9 -177°; C8-C9-C10-C11 -142°,0.00
2,H16-N1-C2-O3 158°; N1-C2-C4-C5 -18°; C4-C5-C6-C7 180°; C6-C7-C8-C9 177°; C8-C9-C10-C11 -41°,1.39
3,H16-N1-C2-O3 -158°; N1-C2-C4-C5 18°; C4-C5-C6-C7 180°; C6-C7-C8-C9 176°; C8-C9-C10-C11 140°,1.46
4,H16-N1-C2-O3 3°; N1-C2-C4-C5 179°; C4-C5-C6-C7 -22°; C6-C7-C8-C9 175°; C8-C9-C10-C11 142°,2.88
5,H16-N1-C2-O3 3°; N1-C2-C4-C5 -180°; C4-C5-C6-C7 177°; C6-C7-C8-C9 36°; C8-C9-C10-C11 45°,3.62

N/C=C/C=C/C=C/C(F)(F)F

conformer,shape,relative energy (kcal/mol)
1,H12-N1-C2-C3 18°; C2-C3-C4-C5 -180°; C4-C5-C6-C7 180°; C6-C7-C8-F9 0°,0.00
2,H12-N1-C2-C3 -18°; C2-C3-C4-C5 -179°; C4-C5-C6-C7 24°; C6-C7-C8-F9 -122°,3.14
3,H12-N1-C2-C3 14°; C2-C3-C4-C5 -25°; C4-C5-C6-C7 -180°; C6-C7-C8-F9 -122°,3.14
4,H12-N1-C2-C3 14°; C2-C3-C4-C5 -29°; C4-C5-C6-C7 -28°; C6-C7-C8-F9 1°,6.10
5,H12-N1-C2-C3 15°; C2-C3-C4-C5 -24°; C4-C5-C6-C7 27°; C6-C7-C8-F9 123°,6.75

N/C=C/C=C/C=C\C(F)(F)F

conformer,shape,relative energy (kcal/mol)
1,H12-N1-C2-C3 18°; C2-C3-C4-C5 180°; C4-C5-C6-C7 179°; C6-C7-C8-F9 119°,0.00
2,H12-N1-C2-C3 152°; C2-C3-C4-C5 -22°; C4-C5-C6-C7 -178°; C6-C7-C8-F9 131°,3.04
3,H12-N1-C2-C3 -18°; C2-C3-C4-C5 179°; C4-C5-C6-C7 -31°; C6-C7-C8-F9 -41°,3.81
4,H12-N1-C2-C3 149°; C2-C3-C4-C5 -30°; C4-C5-C6-C7 -35°; C6-C7-C8-F9 -158°,7.07
5,H12-N1-C2-C3 159°; C2-C3-C4-C5 30°; C4-C5-C6-C7 35°; C6-C7-C8-F9 157°,7.58

N/C=C/C=C\C=C/C(F)(F)F

conformer,shape,relative energy (kcal/mol)
1,H12-N1-C2-C3 18°; C2-C3-C4-C5 179°; C4-C5-C6-C7 -178°; C6-C7-C8-F9 4°,0.00
2,H12-N1-C2-C3 149°; C2-C3-C4-C5 -38°; C4-C5-C6-C7 169°; C6-C7-C8-F9 -53°,2.42
3,H12-N1-C2-C3 154°; C2-C3-C4-C5 178°; C4-C5-C6-C7 -54°; C6-C7-C8-F9 -135°,3.61
4,H12-N1-C2-C3 -16°; C2-C3-C4-C5 179°; C4-C5-C6-C7 -54°; C6-C7-C8-F9 -135°,3.90

N/C=C/C=C\C=C\C(F)(F)F

conformer,shape,relative energy (kcal/mol)
1,H12-N1-C2-C3 -155°; C2-C3-C4-C5 -180°; C4-C5-C6-C7 180°; C6-C7-C8-F9 0°,0.00
2,H12-N1-C2-C3 -155°; C2-C3-C4-C5 178°; C4-C5-C6-C7 -37°; C6-C7-C8-F9 -121°,3.14
3,H12-N1-C2-C3 159°; C2-C3-C4-C5 38°; C4-C5-C6-C7 -171°; C6-C7-C8-F9 118°,3.47